Enthalpies of isomers, calculated (gas phase, 298.15 K, ±1.4 kJ/mol)

C3H9BO2S2:

isomer: enthalpy above the lowest of these (kJ/mol)
CCSSCB(O)O: 0
CSCSCB(O)O: 33
CSCBS(C)(=O)=O: 430

C12H18N4O4:

CC(=O)[C@]1(CN[C@@H]2OCC[C@@H]2C#N)CNCN1C(=O)O: 0
CC(=O)[C@]1(CN[C@H]2OCC[C@H]2C#N)CNCN1C(=O)O: 2
CC(=O)[C@]1(CN[C@H]2OCC[C@@H]2C#N)CNCN1C(=O)O: 3
CC(=O)[C@]1(CN[C@@H]2OCC[C@H]2C#N)CNCN1C(=O)O: 5